Calculated effects of one substituent (gas phase, 298.15 K, ±2 kJ/mol)

Addition of methanol to the carbonyl group with CO

substituent      molecule                  product                      reaction enthalpy (kJ/mol)
fluoromethyl     O=C(O)C(=O)CF             COC(O)(CF)C(=O)O             -61.3
H                O=CC(=O)O                 COC(O)C(=O)O                 -63.6
trifluoromethyl  O=C(O)C(=O)C(F)(F)F       COC(O)(C(=O)O)C(F)(F)F       -79.7
benzyl           O=C(O)C(=O)Cc1ccccc1      COC(O)(Cc1ccccc1)C(=O)O      -50.8
carboxymethyl    O=C(O)CC(=O)C(=O)O        COC(O)(CC(=O)O)C(=O)O        -67.1
isopropenyl      C=C(C)C(=O)C(=O)O         C=C(C)C(O)(OC)C(=O)O         -34.7
4-cyanophenyl    N#Cc1ccc(C(=O)C(=O)O)cc1  COC(O)(C(=O)O)c1ccc(C#N)cc1  -47.4
4-fluorophenyl   O=C(O)C(=O)c1ccc(F)cc1    COC(O)(C(=O)O)c1ccc(F)cc1    -38.8

Bond dissociation enthalpy

substituent      molecule            product                    bond dissociation enthalpy (kJ/mol)
trifluoromethyl  OC(O)CC(F)(F)F      [OH] + O[CH]CC(F)(F)F      410.8
propargyl        C#CCCC(O)O          C#CCC[CH]O + [OH]          416.1
phenyl           OC(O)Cc1ccccc1      [OH] + O[CH]Cc1ccccc1      419.3
benzyl           OC(O)CCc1ccccc1     [OH] + O[CH]CCc1ccccc1     417.1
fluoromethyl     OC(O)CCF            [OH] + O[CH]CCF            416.3
2-oxopropyl      CC(=O)CCC(O)O       CC(=O)CC[CH]O + [OH]       413.7
4-methoxyphenyl  COc1ccc(CC(O)O)cc1  COc1ccc(C[CH]O)cc1 + [OH]  419.2
phenoxy          OC(O)COc1ccccc1     [OH] + O[CH]COc1ccccc1     412.5
hydroxy          OCC(O)O             O[CH]CO + [OH]             419.4
silyl            OC(O)C[SiH3]        [OH] + O[CH]C[SiH3]        415.3
allyl            C=CCCC(O)O          C=CCC[CH]O + [OH]          417.4
carboxy          O=C(O)CC(O)O        O=C(O)C[CH]O + [OH]        415.4
acetoxy          CC(=O)OCC(O)O       CC(=O)OC[CH]O + [OH]       399.8
hydroxymethyl    OCCC(O)O            O[CH]CCO + [OH]            415.2
aminomethyl      NCCC(O)O            NCC[CH]O + [OH]            413.7
ethynyl          C#CCC(O)O           C#CC[CH]O + [OH]           418.2
methylsulfinyl   CS(=O)CC(O)O        CS(=O)C[CH]O + [OH]        402.1
carboxymethyl    O=C(O)CCC(O)O       O=C(O)CC[CH]O + [OH]       411.5
nitro            O=[N+]([O-])CC(O)O  O=[N+]([O-])C[CH]O + [OH]  407.9
tert-butyl       CC(C)(C)CC(O)O      CC(C)(C)C[CH]O + [OH]      412.7
bromo            OC(O)CBr            [OH] + O[CH]CBr            398.8
H                CC(O)O              C[CH]O + [OH]              418.7
ethyl            CCCC(O)O            CCC[CH]O + [OH]            419.6
acetamido        CC(=O)NCC(O)O       CC(=O)NC[CH]O + [OH]       410.9
trimethylsilyl   C[Si](C)(C)CC(O)O   C[Si](C)(C)C[CH]O + [OH]   416.7

substituent      molecule                 product                          bond dissociation enthalpy (kJ/mol)
methylsulfonyl   CSc1cc(S(C)(=O)=O)no1    CSc1[c]c(S(C)(=O)=O)no1 + [H]    516.1
amino            CSc1cc(N)no1             CSc1[c]c(N)no1 + [H]             509.0
hydroxymethyl    CSc1cc(CO)no1            CSc1[c]c(CO)no1 + [H]            509.6
carbamoyl        CSc1cc(C(N)=O)no1        CSc1[c]c(C(N)=O)no1 + [H]        515.3
acetyl           CSc1cc(C(C)=O)no1        CSc1[c]c(C(C)=O)no1 + [H]        514.1
aminomethyl      CSc1cc(CN)no1            CSc1[c]c(CN)no1 + [H]            509.8
mercapto         CSc1cc(S)no1             CSc1[c]c(S)no1 + [H]             510.4
methoxy          COc1cc(SC)on1            COc1[c]c(SC)on1 + [H]            512.0
formyl           CSc1cc(C=O)no1           CSc1[c]c(C=O)no1 + [H]           514.1
H                CSc1ccno1                CSc1[c]cno1 + [H]                510.4
nitro            CSc1cc([N+](=O)[O-])no1  CSc1[c]c([N+](=O)[O-])no1 + [H]  517.7
phenyl           CSc1cc(-c2ccccc2)no1     CSc1[c]c(-c2ccccc2)no1 + [H]     506.8
methoxycarbonyl  COC(=O)c1cc(SC)on1       COC(=O)c1[c]c(SC)on1 + [H]       514.0